Deprotonation enthalpies (calculated, gas phase, 298.15 K, machine-learned potential, ±0.02 eV):

C#CN1CCC(O)C1:

| ion formed | atom | deprotonation enthalpy (eV) |
| --- | --- | --- |
| C#CN1CCC([O-])C1 | O | 15.875 |
| [C-]#CN1CCC(O)C1 | C | 16.381 |

C#CN1CCC(S)C1:

| ion formed | atom | deprotonation enthalpy (eV) |
| --- | --- | --- |
| C#CN1CCC([S-])C1 | S | 14.938 |
| [C-]#CN1CCC(S)C1 | C | 16.399 |

C#CN1CCC(SC)C1:

| ion formed | atom | deprotonation enthalpy (eV) |
| --- | --- | --- |
| [C-]#CN1CCC(SC)C1 | C | 16.399 |